Conformers of C[Si](C)(C)[C@H]1CC[C@H]2CCCCC[C@@H]21, computed (gas phase, atoms numbered as in the SMILES, hydrogens last, machine-learned potential, ±0.1 kcal/mol)

| conformer | shape | ΔE (kcal/mol) |
| --- | --- | --- |
| 1 | C1-Si2-C5-C6 -53° | 0.00 |
| 2 | C1-Si2-C5-C6 66° | 0.28 |
| 3 | C1-Si2-C5-C6 -75° | 1.05 |
| 4 | C1-Si2-C5-C6 -58° | 1.88 |